Conformers (calculated, isolated molecules, atoms numbered as in the SMILES, hydrogens last, machine-learned potential, ±0.004 eV)

CC(C)[C@H](CC[C@H]1NC[C@@H]2CCNCC[C@H]2S1)N[C@@H]1CCCN1:

conformer	shape	relative energy (eV)
1	C1-C2-C4-C5 -57°; C2-C4-C5-C6 103°; C4-C5-C6-C7 72°; C5-C6-C7-N8 68°; C2-C4-N18-C19 -163°; C6 on C7 equatorial; C11 on C10 equatorial; C15 on C16 equatorial	0.000
2	C1-C2-C4-C5 -59°; C2-C4-C5-C6 -45°; C4-C5-C6-C7 -164°; C5-C6-C7-N8 62°; C2-C4-N18-C19 69°; C6 on C7 equatorial; C11 on C10 equatorial; C15 on C16 equatorial	0.081
3	C1-C2-C4-C5 64°; C2-C4-C5-C6 172°; C4-C5-C6-C7 -176°; C5-C6-C7-N8 69°; C2-C4-N18-C19 -135°	0.158
4	C1-C2-C4-C5 175°; C2-C4-C5-C6 178°; C4-C5-C6-C7 -51°; C5-C6-C7-N8 -179°; C2-C4-N18-C19 54°; C6 on C7 equatorial; C11 on C10 equatorial; C15 on C16 equatorial	0.170
5	C1-C2-C4-C5 -53°; C2-C4-C5-C6 178°; C4-C5-C6-C7 -61°; C5-C6-C7-N8 177°; C2-C4-N18-C19 -142°; C6 on C7 equatorial; C11 on C10 equatorial; C15 on C16 equatorial	0.274

CC(C)[C@H](CC[C@H]1NC[C@@H]2CCNCC[C@@H]2S1)N[C@H]1CCCN1:

conformer	shape	relative energy (eV)
1	C1-C2-C4-C5 -69°; C2-C4-C5-C6 179°; C4-C5-C6-C7 -47°; C5-C6-C7-N8 172°; C2-C4-N18-C19 -81°; C6 on C7 equatorial; C11 on C10 equatorial; C15 on C16 axial	0.000
2	C1-C2-C4-C5 -180°; C2-C4-C5-C6 -51°; C4-C5-C6-C7 -60°; C5-C6-C7-N8 172°; C2-C4-N18-C19 -95°; C6 on C7 equatorial; C11 on C10 equatorial; C15 on C16 axial	0.036
3	C1-C2-C4-C5 176°; C2-C4-C5-C6 167°; C4-C5-C6-C7 177°; C5-C6-C7-N8 60°; C2-C4-N18-C19 -110°	0.248
4	C1-C2-C4-C5 64°; C2-C4-C5-C6 64°; C4-C5-C6-C7 88°; C5-C6-C7-N8 165°; C2-C4-N18-C19 -132°; C6 on C7 equatorial; C11 on C10 equatorial; C15 on C16 axial	0.254
5	C1-C2-C4-C5 -69°; C2-C4-C5-C6 160°; C4-C5-C6-C7 -160°; C5-C6-C7-N8 68°; C2-C4-N18-C19 -153°; C6 on C7 equatorial; C11 on C10 equatorial; C15 on C16 axial	0.260